## Computed electron affinities of radicals (isolated molecules, 298.15 K, ±2 kJ/mol)

radical	anion	electron affinity (kJ/mol)
C=CC([O])(C#N)C[N+](=O)[O-]	C=CC([O-])(C#N)C[N+](=O)[O-]	359.5
C=CC([O])(C#N)Cc1ccccc1	C=CC([O-])(C#N)Cc1ccccc1	305.0
C=CCC(C)([O])C#N	C=CCC(C)([O-])C#N	285.3